Calculated geometry and vibrations (gas phase, Å, at the energy minimum)

**C=CO[C@H](/C=C/C1CCC1)C(C)(C)C, C13H22O**

Frequencies (harmonic, cm-1): 26, 48, 58, 82, 96, 102, 156, 166, 210, 240, 250, 260, 266, 279, 289, 334, 351, 378, 400, 430, 495, 499, 579, 608, 646, 709, 769, 790, 801, 829, 849, 913, 937, 941, 951, 955, 956, 963, 965, 990, 994, 1000, 1026, 1040, 1050, 1063, 1095, 1145, 1185, 1204, 1222, 1237, 1244, 1256, 1257, 1265, 1267, 1284, 1287, 1296, 1322, 1346, 1349, 1369, 1399, 1400, 1406, 1428, 1448, 1482, 1484, 1491, 1494, 1496, 1510, 1511, 1517, 1529, 1677, 1718, 3006, 3026, 3030, 3035, 3052, 3053, 3061, 3068, 3097, 3101, 3105, 3106, 3115, 3119, 3120, 3122, 3132, 3133, 3150, 3180, 3199, 3278
Zero-point energy: 847.2 kJ/mol
Entropy at 298.15 K (vibrations below 60 cm^-1 counted as 60): 530.2 J/(mol K)
Rotational constants (GHz): 0.985, 0.375, 0.299

36
C=CO[C@H](/C=C/C1CCC1)C(C)(C)C C13H22O
C -2.0010 2.2181 -1.6527
C -2.7970 1.6237 -0.7621
O -2.4537 0.8974 0.3274
C -1.0595 0.7343 0.6006
C -0.4694 -0.2650 -0.3482
C 0.7377 -0.1481 -0.9017
C 1.3728 -1.1567 -1.7866
C 2.7136 -1.7955 -1.3361
C 3.1672 -1.7771 -2.8108
C 2.1115 -0.6800 -3.0624
C -0.9428 0.3415 2.0865
C -1.6205 -1.0002 2.3526
C 0.5351 0.2548 2.4597
C -1.6036 1.4298 2.9310
H -2.4643 2.7768 -2.4499
H -0.9259 2.1559 -1.6289
H -3.8736 1.6853 -0.8388
H -0.5605 1.7024 0.4753
H -1.0825 -1.1348 -0.5614
H 1.3342 0.7360 -0.6812
H 0.6584 -1.9425 -2.0383
H 2.6660 -2.7482 -0.8133
H 3.2889 -1.0871 -0.7388
H 2.8984 -2.7037 -3.3160
H 4.2078 -1.5453 -3.0233
H 1.5623 -0.6858 -4.0010
H 2.5349 0.3123 -2.9014
H -1.5633 -1.2368 3.4158
H -1.1316 -1.8062 1.8049
H -2.6703 -0.9711 2.0643
H 0.6316 0.0499 3.5263
H 1.0410 -0.5389 1.9122
H 1.0496 1.1951 2.2514
H -1.1422 2.4009 2.7415
H -2.6662 1.5079 2.7127
H -1.4830 1.2014 3.9907

**C=CO[C@H](/C=C\C1CCC1)C(C)(C)C, C13H22O**

Frequencies (harmonic, cm-1): 30, 48, 56, 87, 94, 131, 153, 175, 206, 226, 261, 267, 271, 291, 327, 340, 364, 377, 416, 465, 487, 549, 575, 619, 659, 709, 743, 788, 793, 820, 829, 910, 937, 939, 951, 954, 955, 964, 965, 984, 990, 1007, 1025, 1040, 1044, 1062, 1083, 1106, 1176, 1205, 1227, 1236, 1243, 1255, 1258, 1267, 1271, 1282, 1283, 1296, 1330, 1348, 1363, 1375, 1398, 1400, 1427, 1446, 1450, 1482, 1484, 1491, 1494, 1496, 1510, 1511, 1516, 1528, 1676, 1707, 3024, 3028, 3030, 3035, 3054, 3056, 3068, 3071, 3096, 3101, 3106, 3114, 3116, 3117, 3121, 3124, 3130, 3134, 3164, 3178, 3200, 3274
Zero-point energy: 848.4 kJ/mol
Entropy at 298.15 K (vibrations below 60 cm^-1 counted as 60): 524.0 J/(mol K)
Rotational constants (GHz): 0.928, 0.454, 0.355

36
C=CO[C@H](/C=C\C1CCC1)C(C)(C)C C13H22O
C 2.4150 -0.5672 -2.0703
C 1.3509 -0.9932 -2.7536
O 0.0474 -0.9671 -2.3894
C -0.2641 -0.3807 -1.1216
C 0.0843 -1.3527 -0.0332
C 0.6617 -1.0676 1.1373
C 1.1005 0.2646 1.6284
C 0.5216 0.7799 2.9738
C 1.9121 1.3633 3.3013
C 2.5071 0.3801 2.2717
C -1.7546 0.0075 -1.1602
C -2.6389 -1.2290 -1.3013
C -1.9867 0.9444 -2.3444
C -2.0997 0.7460 0.1312
H 3.3827 -0.6533 -2.5381
H 2.3642 -0.1635 -1.0723
H 1.4494 -1.4225 -3.7407
H 0.3138 0.5432 -1.0225
H -0.1722 -2.3827 -0.2533
H 0.8383 -1.8890 1.8265
H 0.9809 1.0375 0.8685
H -0.3318 1.4534 2.9303
H 0.2825 -0.0600 3.6271
H 2.2630 1.3007 4.3282
H 1.9979 2.3930 2.9579
H 3.3260 0.7178 1.6399
H 2.7849 -0.5634 2.7427
H -2.5557 -1.8778 -0.4292
H -2.3683 -1.8014 -2.1875
H -3.6826 -0.9265 -1.3946
H -1.7861 0.4432 -3.2886
H -3.0216 1.2885 -2.3471
H -1.3398 1.8213 -2.2779
H -1.9457 0.1160 1.0066
H -3.1460 1.0522 0.1097
H -1.4901 1.6450 0.2448